Bonds broken and formed, calculated (gas phase, 298.15 K, bond dissociation enthalpies in kcal/mol, from a machine-learned potential, ±0.6 kcal/mol):

Cc1cccc(S(C)(=O)=O)c1 + bromine (BrBr) → hydrogen bromide (Br) + Cc1cc(Br)cc(S(C)(=O)=O)c1
Broken: H-C in Cc1cccc(S(C)(=O)=O)c1 113.0, Br-Br in bromine (BrBr) 46.0
Formed: H-Br in hydrogen bromide (Br) 87.2, C-Br in Cc1cc(Br)cc(S(C)(=O)=O)c1 81.6
ΔH = 159.0 - 168.8 = -9.8 kcal/mol

Cc1cccc([Si](C)(C)C)c1 + hydrogen peroxide (OO) → C[Si](C)(C)c1cccc(O)c1 + methanol (CO)
Broken: C-C in Cc1cccc([Si](C)(C)C)c1 102.6, O-O in hydrogen peroxide (OO) 50.1
Formed: C-O in C[Si](C)(C)c1cccc(O)c1 111.1, C-O in methanol (CO) 91.8
ΔH = 152.7 - 202.9 = -50.2 kcal/mol